Tautomeric equilibria, calculated (gas phase, 298.15 K, from a machine-learned potential, ±0.019 eV)

| tautomer A | tautomer B | ΔH (A to B) (eV) | ΔG (A to B) (eV) |
| --- | --- | --- | --- |
| OC1=NN=C(Cc2ccccc2)C1 | Oc1cc(Cc2ccccc2)[nH]n1 | -0.590 | -0.588 |
| O=c1cc(Cc2ccccc2)[nH][nH]1 | Oc1cc(Cc2ccccc2)[nH]n1 | -0.235 | -0.244 |
| O=C1CC(Cc2ccccc2)=NN1 | Oc1cc(Cc2ccccc2)[nH]n1 | 0.009 | 0.028 |
| Oc1cc(Cc2ccccc2)n[nH]1 | Oc1cc(Cc2ccccc2)[nH]n1 | -0.160 | -0.146 |
| O=c1cc(S)[nH][nH]1 | Oc1cc(S)[nH]n1 | -0.271 | -0.283 |
| OC1=NN=C(S)C1 | Oc1cc(S)[nH]n1 | -0.553 | -0.563 |
| O=C1CC(=S)NN1 | Oc1cc(S)[nH]n1 | -0.186 | -0.201 |
| Oc1cc(=S)[nH][nH]1 | Oc1cc(S)[nH]n1 | -0.524 | -0.554 |
| O=c1cc[nH][nH]1 | Oc1cc[nH]n1 | -0.322 | -0.329 |
| OC1=NN=CC1 | Oc1cc[nH]n1 | -0.682 | -0.680 |
| O=C1CC=NN1 | Oc1cc[nH]n1 | -0.077 | -0.059 |
| Oc1ccn[nH]1 | Oc1cc[nH]n1 | -0.171 | -0.160 |
| S=c1cc(-c2ccccc2)[nH][nH]1 | Sc1cc(-c2ccccc2)n[nH]1 | -0.488 | -0.512 |
| SC1=NN=C(c2ccccc2)C1 | Sc1cc(-c2ccccc2)n[nH]1 | -0.689 | -0.692 |
| Sc1cc(-c2ccccc2)[nH]n1 | Sc1cc(-c2ccccc2)n[nH]1 | -0.024 | -0.016 |
| S=C1CC(c2ccccc2)=NN1 | Sc1cc(-c2ccccc2)n[nH]1 | -0.271 | -0.286 |